Reaction enthalpies from bond strengths (calculated, isolated molecules, 298.15 K, bond dissociation enthalpies in kcal/mol, from a machine-learned potential, ±0.7 kcal/mol)

O=C(Cc1ccncc1)C(O)c1ccc(Cl)cc1 + OO (hydrogen peroxide) -> O=C(Cc1ccncc1)C(O)O + Oc1ccc(Cl)cc1: ΔH -56.8 kcal/mol
  broken: C-C in O=C(Cc1ccncc1)C(O)c1ccc(Cl)cc1 86.6, O-O in OO (hydrogen peroxide) 50.1
  formed: C-O in O=C(Cc1ccncc1)C(O)O 82.0, C-O in Oc1ccc(Cl)cc1 111.5